**Electron affinities of radicals (computed, isolated molecules, 298.15 K, from a machine-learned potential, ±2 kJ/mol)**

radical	anion	electron affinity (kJ/mol)
CCN1CCC[CH]C1=O	CCN1CCC[CH-]C1=O	126.5